# Electron affinities of radicals, computed (gas phase, 298.15 K, machine-learned potential, ±0.5 kcal/mol)

radical: anion | electron affinity (kcal/mol)
- NC(=O)[C]1C=CNC=C1: NC(=O)[C-]1C=CNC=C1 | 16.9
- CSC1CO[C](C=O)C1: CSC1CO[C-](C=O)C1 | 31.0
- C=CN(C)[CH]C=O: C=CN(C)[CH-]C=O | 37.8
- NC(=O)C1C=C[N]C=C1: NC(=O)C1C=C[N-]C=C1 | 42.9
- [O]CCC1CCCO1: [O-]CCC1CCCO1 | 44.9
- CC(=O)[CH]OC(C)=O: CC(=O)[CH-]OC(C)=O | 45.9
- [CH2]C(=O)COC(C)=O: [CH2-]C(=O)COC(C)=O | 49.5
- [CH2]C(=O)OCC(C)=O: [CH2-]C(=O)OCC(C)=O | 50.1
- CC([NH])(C#N)C(F)F: CC([NH-])(C#N)C(F)F | 50.9
- [NH]C(=O)C1C=CNC=C1: [NH-]C(=O)C1C=CNC=C1 | 66.0
- [C]#CCOC(=O)O: [C-]#CCOC(=O)O | 79.6
- [C]#CC(C=C)N=C=O: [C-]#CC(C=C)N=C=O | 81.3
- C#CCOC([O])=O: C#CCOC(=O)[O-] | 89.8